Computed conformers (gas phase, atoms numbered as in the SMILES, hydrogens last, ±0.004 eV)

**C=C/C=C(\O)CS(C)(=O)=O**

{"conformer": "1", "shape": "C1-C2-C3-C4 -179°; C3-C4-O5-H15 -158°; C3-C4-C6-S7 124°; C4-C6-S7-C8 -61°; hydrogen bond O5-H···O10 1.92 Å", "delta_e_ev": 0.000}
{"conformer": "2", "shape": "C1-C2-C3-C4 -4°; C3-C4-O5-H15 -162°; C3-C4-C6-S7 125°; C4-C6-S7-C8 -59°; hydrogen bond O5-H···O10 1.91 Å", "delta_e_ev": 0.099}
{"conformer": "3", "shape": "C1-C2-C3-C4 -180°; C3-C4-O5-H15 -151°; C3-C4-C6-S7 119°; C4-C6-S7-C8 170°; hydrogen bond O5-H···O9 1.95 Å", "delta_e_ev": 0.113}
{"conformer": "4", "shape": "C1-C2-C3-C4 179°; C3-C4-O5-H15 1°; C3-C4-C6-S7 93°; C4-C6-S7-C8 59°", "delta_e_ev": 0.170}

**C=C/C=C(/O)C[SiH3]**

{"conformer": "1", "shape": "C1-C2-C3-C4 -179°; C3-C4-O5-H12 -1°; C3-C4-C6-Si7 94°", "delta_e_ev": 0.000}
{"conformer": "2", "shape": "C1-C2-C3-C4 -180°; C3-C4-O5-H12 178°; C3-C4-C6-Si7 97°", "delta_e_ev": 0.080}
{"conformer": "3", "shape": "C1-C2-C3-C4 -38°; C3-C4-O5-H12 -3°; C3-C4-C6-Si7 106°", "delta_e_ev": 0.116}
{"conformer": "4", "shape": "C1-C2-C3-C4 41°; C3-C4-O5-H12 4°; C3-C4-C6-Si7 127°", "delta_e_ev": 0.151}
{"conformer": "5", "shape": "C1-C2-C3-C4 -41°; C3-C4-O5-H12 -179°; C3-C4-C6-Si7 108°", "delta_e_ev": 0.189}

**C=C/C=C(\O)C[SiH3]**

{"conformer": "1", "shape": "C1-C2-C3-C4 -180°; C3-C4-O5-H12 0°; C3-C4-C6-Si7 -107°", "delta_e_ev": 0.000}
{"conformer": "2", "shape": "C1-C2-C3-C4 -40°; C3-C4-O5-H12 -4°; C3-C4-C6-Si7 102°", "delta_e_ev": 0.032}
{"conformer": "3", "shape": "C1-C2-C3-C4 39°; C3-C4-O5-H12 5°; C3-C4-C6-Si7 113°", "delta_e_ev": 0.033}
{"conformer": "4", "shape": "C1-C2-C3-C4 -180°; C3-C4-O5-H12 -174°; C3-C4-C6-Si7 111°", "delta_e_ev": 0.041}
{"conformer": "5", "shape": "C1-C2-C3-C4 180°; C3-C4-O5-H12 180°; C3-C4-C6-Si7 0°", "delta_e_ev": 0.063}

**C=C/C=C(/O)Cc1ccc(N)cc1**

{"conformer": "1", "shape": "C1-C2-C3-C4 180°; C3-C4-O5-H18 161°; C3-C4-C6-C7 -130°; C4-C6-C7-C8 -116°; C9-C10-N11-H23 -157°", "delta_e_ev": 0.000}
{"conformer": "2", "shape": "C1-C2-C3-C4 178°; C3-C4-O5-H18 3°; C3-C4-C6-C7 -104°; C4-C6-C7-C8 -114°; C9-C10-N11-H23 155°", "delta_e_ev": 0.016}
{"conformer": "3", "shape": "C1-C2-C3-C4 179°; C3-C4-O5-H18 -4°; C3-C4-C6-C7 109°; C4-C6-C7-C8 97°; C9-C10-N11-H23 156°", "delta_e_ev": 0.020}
{"conformer": "4", "shape": "C1-C2-C3-C4 179°; C3-C4-O5-H18 4°; C3-C4-C6-C7 -107°; C4-C6-C7-C8 -91°; C9-C10-N11-H23 -156°", "delta_e_ev": 0.020}
{"conformer": "5", "shape": "C1-C2-C3-C4 -179°; C3-C4-O5-H18 -4°; C3-C4-C6-C7 102°; C4-C6-C7-C8 -98°; C9-C10-N11-H23 27°", "delta_e_ev": 0.021}

**C=C/C=C(\O)Cc1ccc(OC)cc1**

{"conformer": "1", "shape": "C1-C2-C3-C4 -179°; C3-C4-O5-H19 -162°; C3-C4-C6-C7 128°; C4-C6-C7-C8 -59°; C9-C10-O11-C12 -179°", "delta_e_ev": 0.000}
{"conformer": "2", "shape": "C1-C2-C3-C4 -180°; C3-C4-O5-H19 -162°; C3-C4-C6-C7 128°; C4-C6-C7-C8 119°; C9-C10-O11-C12 179°", "delta_e_ev": 0.006}
{"conformer": "3", "shape": "C1-C2-C3-C4 -179°; C3-C4-O5-H19 -1°; C3-C4-C6-C7 0°; C4-C6-C7-C8 90°; C9-C10-O11-C12 -1°", "delta_e_ev": 0.024}
{"conformer": "4", "shape": "C1-C2-C3-C4 -178°; C3-C4-O5-H19 4°; C3-C4-C6-C7 -112°; C4-C6-C7-C8 86°; C9-C10-O11-C12 1°", "delta_e_ev": 0.053}
{"conformer": "5", "shape": "C1-C2-C3-C4 180°; C3-C4-O5-H19 180°; C3-C4-C6-C7 0°; C4-C6-C7-C8 -89°; C9-C10-O11-C12 0°", "delta_e_ev": 0.062}

**C=C/C=C(\O)Cc1cccs1**

{"conformer": "1", "shape": "C1-C2-C3-C4 -179°; C3-C4-O5-H16 -162°; C3-C4-C6-C7 130°; C4-C6-C7-C8 107°", "delta_e_ev": 0.000}
{"conformer": "2", "shape": "C1-C2-C3-C4 -179°; C3-C4-O5-H16 -163°; C3-C4-C6-C7 128°; C4-C6-C7-C8 -75°", "delta_e_ev": 0.034}
{"conformer": "3", "shape": "C1-C2-C3-C4 179°; C3-C4-O5-H16 0°; C3-C4-C6-C7 -3°; C4-C6-C7-C8 94°", "delta_e_ev": 0.035}
{"conformer": "4", "shape": "C1-C2-C3-C4 -180°; C3-C4-O5-H16 -3°; C3-C4-C6-C7 115°; C4-C6-C7-C8 120°", "delta_e_ev": 0.053}
{"conformer": "5", "shape": "C1-C2-C3-C4 -177°; C3-C4-O5-H16 4°; C3-C4-C6-C7 -109°; C4-C6-C7-C8 48°", "delta_e_ev": 0.077}